## Geometry, calculated (gas phase, Å, at the energy minimum)

### C=C[C@@H](CO)OC/C=C\O, C7H12O3

22
C7H12O3
C -2.893 -0.434 -0.647
C -1.660 -0.058 -0.981
C -0.433 -0.831 -0.617
C 0.330 -1.303 -1.839
O 1.471 -2.049 -1.482
O 0.494 -0.022 0.110
C 0.105 0.209 1.462
C 1.051 1.161 2.118
C 1.905 1.989 1.508
O 2.106 2.124 0.176
H -3.759 0.137 -0.947
H -3.064 -1.332 -0.067
H -1.499 0.849 -1.555
H -0.699 -1.699 -0.003
H -0.307 -1.952 -2.436
H 0.597 -0.431 -2.446
H 1.962 -1.516 -0.851
H 0.098 -0.749 1.994
H -0.918 0.601 1.481
H 1.022 1.195 3.197
H 2.536 2.653 2.080
H 1.555 1.457 -0.257

Rotational constants (GHz): 1.649, 0.850, 0.666

### C=C[C@@H](CO)OC/C=C/OC(F)(F)F, C8H11F3O3

25
C8H11F3O3
C 1.114 -0.681 -3.533
C 0.180 -0.649 -2.585
C -0.110 0.557 -1.748
C -1.531 1.050 -1.938
O -1.794 2.187 -1.146
O -0.002 0.262 -0.356
C 1.334 0.120 0.074
C 1.363 -0.209 1.528
C 0.268 -0.439 2.235
O 0.386 -0.763 3.581
C -0.767 -0.780 4.272
F -1.628 -1.685 3.799
F -0.488 -1.081 5.524
F -1.392 0.399 4.243
H 1.280 -1.564 -4.133
H 1.731 0.184 -3.739
H -0.429 -1.523 -2.382
H 0.585 1.367 -1.998
H -2.223 0.234 -1.704
H -1.679 1.340 -2.976
H -1.515 1.966 -0.253
H 1.836 -0.667 -0.499
H 1.883 1.052 -0.107
H 2.331 -0.263 2.008
H -0.732 -0.412 1.833

Rotational constants (GHz): 1.279, 0.257, 0.235

### C=C[C@@H](CO)OC/C=C/P(C)C, C9H17O2P

29
C9H17O2P
C -0.366 2.717 0.473
C -0.497 2.513 -0.837
C -1.090 1.271 -1.423
C -2.343 1.568 -2.227
O -2.880 0.392 -2.791
O -0.200 0.656 -2.354
C 0.970 0.110 -1.758
C 0.664 -1.044 -0.853
C 1.020 -1.090 0.434
P 0.638 -2.503 1.507
C 2.285 -2.707 2.300
C -0.200 -1.588 2.866
H -0.676 1.964 1.186
H 0.046 3.636 0.865
H -0.171 3.267 -1.546
H -1.338 0.564 -0.625
H -2.099 2.303 -3.002
H -3.103 1.992 -1.574
H -2.148 -0.049 -3.231
H 1.515 0.881 -1.206
H 1.585 -0.217 -2.595
H 0.117 -1.873 -1.293
H 1.552 -0.240 0.862
H 2.198 -3.409 3.129
H 2.991 -3.117 1.580
H 2.672 -1.760 2.679
H -1.181 -1.256 2.530
H -0.341 -2.256 3.716
H 0.380 -0.722 3.190

Rotational constants (GHz): 1.240, 0.354, 0.338

### C=C[C@@H](CO)OC/C=C\P(C)C, C9H17O2P

29
C9H17O2P
C 3.577 0.485 -0.090
C 2.563 1.339 0.034
C 1.779 1.521 1.296
C 1.882 2.941 1.822
O 1.108 3.113 2.988
O 0.388 1.304 1.085
C 0.070 -0.064 0.871
C -1.415 -0.178 0.786
C -2.096 -0.835 -0.159
P -1.356 -1.719 -1.567
C -2.522 -1.158 -2.873
C -2.077 -3.381 -1.249
H 3.881 -0.145 0.736
H 4.130 0.396 -1.013
H 2.259 1.957 -0.804
H 2.139 0.826 2.065
H 1.567 3.632 1.033
H 2.916 3.160 2.080
H 0.241 2.752 2.781
H 0.442 -0.653 1.720
H 0.548 -0.440 -0.035
H -1.958 0.315 1.585
H -3.181 -0.857 -0.080
H -3.563 -1.269 -2.565
H -2.328 -0.114 -3.110
H -2.356 -1.747 -3.775
H -1.585 -3.831 -0.389
H -3.150 -3.330 -1.058
H -1.901 -4.019 -2.115

Rotational constants (GHz): 1.411, 0.315, 0.284

### C=C[C@@H](CO)OC/C=C\S, C7H12O2S

22
C7H12O2S
C 2.573 -1.503 -0.468
C 2.108 -0.425 0.161
C 0.677 -0.250 0.560
C 0.512 -0.051 2.052
O -0.845 -0.036 2.434
O 0.135 0.924 -0.051
C -0.266 0.716 -1.402
C -1.538 -0.077 -1.513
C -2.693 0.280 -0.941
S -3.017 1.696 0.036
H 3.616 -1.598 -0.735
H 1.917 -2.325 -0.725
H 2.773 0.396 0.407
H 0.089 -1.124 0.259
H 1.020 0.876 2.339
H 0.981 -0.878 2.582
H -1.306 0.588 1.865
H 0.537 0.231 -1.960
H -0.404 1.716 -1.817
H -1.529 -0.991 -2.092
H -3.575 -0.335 -1.060
H -1.767 2.171 0.069

Rotational constants (GHz): 1.740, 0.711, 0.567

### C=C[C@@H](CO)OC/C=C/c1ccc(N)cc1, C13H17NO2

33
C13H17NO2
C -2.211 3.633 2.992
C -2.348 2.343 2.692
C -1.418 1.273 3.172
C -2.120 0.301 4.103
O -1.253 -0.735 4.510
O -0.935 0.474 2.100
C -0.032 1.167 1.246
C 0.564 0.189 0.296
C 0.437 0.298 -1.031
C 1.000 -0.597 -2.044
C 0.615 -0.448 -3.378
C 1.101 -1.282 -4.375
C 2.003 -2.299 -4.064
N 2.548 -3.104 -5.064
C 2.407 -2.449 -2.733
C 1.914 -1.614 -1.746
H -2.920 4.372 2.650
H -1.383 3.980 3.597
H -3.176 2.006 2.077
H -0.568 1.724 3.699
H -2.446 0.824 4.999
H -3.002 -0.101 3.593
H -0.850 -1.071 3.705
H -0.551 1.962 0.704
H 0.746 1.633 1.864
H 1.110 -0.635 0.739
H -0.149 1.127 -1.418
H -0.087 0.334 -3.640
H 0.785 -1.141 -5.401
H 2.869 -4.003 -4.746
H 1.976 -3.188 -5.888
H 3.120 -3.222 -2.478
H 2.255 -1.752 -0.730

Rotational constants (GHz): 1.375, 0.157, 0.145